Bonds broken and formed, calculated (gas phase, 298.15 K, bond dissociation enthalpies in kJ/mol, ±2 kJ/mol):

CC(C)CCCC#N + hydrogen fluoride, F -> fluoromethane, CF + CCCCCC#N: ΔH 63.9 kJ/mol
  broken: C-C in CC(C)CCCC#N 368.9, F-H in hydrogen fluoride, F 570.3
  formed: C-F in fluoromethane, CF 461.5, C-H in CCCCCC#N 413.8